# Reaction energies, calculated (gas phase, 298.15 K, machine-learned potential, ±0.03 eV)

reaction: ΔH (eV)
CC(=O)CC(C)CCO + C -> CCC(C)=O + CCCCO: 0.281
CC(=O)CC(C)CCc1ccccc1 + [H][H] -> CC(O)CC(C)CCc1ccccc1: -0.483
CC(=O)CC(C)CNC(C)=O + ClCl -> CC(=O)NCC(C)C(Cl)C(C)=O + Cl: -1.216
CC(=O)CC(C)C[N+](=O)[O-] + CN -> CN=C(C)CC(C)C[N+](=O)[O-] + O: 0.020
CC(=O)NCC(C)CBr + Cl -> CC(=O)NCC(C)CCl + Br: 0.102
CC(=O)NCC(C)CC(C)(C)C + C -> CC + CC(=O)NCCCC(C)(C)C: 0.151